**Geometry, calculated (gas phase, Å, at the energy minimum)**

17
C5H6F4O2
H -1.131 -1.350 1.292
C -0.394 0.650 1.097
H -1.167 1.112 1.712
C -0.937 -0.624 0.505
H -1.848 -0.400 -0.048
F -0.403 -3.277 -0.104
C 1.442 1.959 -0.178
O -0.897 2.084 -0.690
H 1.991 1.039 -0.375
O 0.070 -1.123 -0.385
F 0.689 0.363 1.905
C -0.229 -2.285 -0.982
F -1.350 -2.212 -1.706
H 1.559 2.658 -0.999
H 1.843 2.378 0.744
C -0.008 1.634 -0.006
F 0.768 -2.606 -1.783
SMILES: CC(=O)[C@H](F)COC(F)(F)F